Geometry and vibrations of C=C/C=C(/C#N)C=O, C6H5NO, computed (gas phase, Å, at the energy minimum)

13
C=C/C=C(/C#N)C=O C6H5NO
H 1.1719 -1.1563 -0.0019
C 0.4053 -0.3897 -0.0351
H -0.5809 0.9839 -1.4059
N 0.3993 -1.3776 3.2964
H 1.6442 -0.9448 -2.3038
C 0.8887 -0.1749 -2.3901
C -0.2306 -0.1035 1.1287
H 0.7328 0.2646 -3.3636
O -1.7515 1.6045 0.4297
C 0.1342 -0.8187 2.3164
H -1.6817 0.9863 2.3429
C -1.3048 0.9088 1.3111
C 0.1732 0.2175 -1.3247

Vibrational wavenumbers, cm⁻¹: 98, 120, 134, 174, 200, 323, 337, 453, 530, 544, 564, 669, 898, 949, 971, 1008, 1017, 1045, 1115, 1236, 1313, 1355, 1437, 1457, 1612, 1660, 1758, 2270, 2973, 3150, 3159, 3232, 3253
Zero-point energy: 2.542 eV
Entropy at 298.15 K (vibrations below 60 cm^-1 counted as 60): 371.4 J/(mol K)
Rotational constants (GHz): 3.057, 1.439, 0.978